Reaction enthalpies from bond strengths (computed, isolated molecules, 298.15 K, bond dissociation enthalpies in kJ/mol, ±2 kJ/mol):

BrCc1nc[nH]n1 + S (hydrogen sulfide) -> Sc1nc[nH]n1 + CBr (bromomethane): ΔH 25.9 kJ/mol
  broken: C-C in BrCc1nc[nH]n1 458.3, S-H in S (hydrogen sulfide) 380.5
  formed: C-S in Sc1nc[nH]n1 392.0, C-H in CBr (bromomethane) 420.9

BrCc1ncns1 + ClCl (chlorine) -> Cl (hydrogen chloride) + ClC(Br)c1ncns1: ΔH -100.3 kJ/mol
  broken: H-C in BrCc1ncns1 364.2, Cl-Cl in ClCl (chlorine) 242.0
  formed: H-Cl in Cl (hydrogen chloride) 431.1, C-Cl in ClC(Br)c1ncns1 275.4